# Isomers, calculated (isolated molecules, 298.15 K)

## C9H14B2FNO6 (±0.3 kcal/mol)

isomer: relative enthalpy (kcal/mol)
- N#C[C@]1(B(O)O)[C@@H](C=O)C[C@](F)(B(O)O)[C@H]1CCO: 0.0
- N#C[C@]1(B(O)O)[C@H](C=O)C[C@@](F)(B(O)O)[C@@H]1CCO: 3.4
- N#C[C@]1(B(O)O)[C@H](C=O)C[C@](F)(B(O)O)[C@@H]1CCO: 3.9
- N#C[C@]1(B(O)O)[C@H](CCO)[C@](F)(B(O)O)C[C@H]1C=O: 5.2

## C6H10FNOS (±0.5 kcal/mol)

- CSN1CC[C@H](F)CC1=O: 0.0
- CS[C@H]1CCN(F)C(=O)C1: 41.3
- C=C[C@H](N/C=C\F)[S@@](C)=O: 53.8

## C7H14N2 (±0.4 kcal/mol)

- NC[C@H]1C=CCC[C@@H]1N: 0.0
- CN(C)C1=CCC[C@H]1N: 9.7
- CC(C)(C)[C@H]1CCN=N1: 10.9
- NC/C=C(\CN)C1CC1: 29.7

## C6H7NO3 (±0.2 kcal/mol)

- CC(=O)/N=C/C=C/C(=O)O: 0.0
- CC(=O)/N=C/C=C\C(=O)O: 1.8
- CC(=O)/N=C\C=C\C(=O)O: 2.0
- CC(=O)/N=C\C=C/C(=O)O: 3.8

## C2H8N2O2Si (±0.3 kcal/mol)

- NCO[SiH2]C(N)=O: 0.0
- O=C(N[SiH3])NCO: 1.6
- N[C@H](N[SiH3])C(=O)O: 11.4
- N[C@H]([SiH3])C[N+](=O)[O-]: 99.3
- CN(C[SiH3])[N+](=O)[O-]: 115.5

## C13H20N2O6S2 (±1 kcal/mol)

- CCO[C@]1(S(=O)(=O)Nc2nccs2)CCO[C@H]1C(=O)CCCO: 0.0
- CCO[C@]1(C(=O)CSc2nonc2S(C)(=O)=O)CCC[C@@H](O)C1: 45.9

## C11H15N3O (±0.7 kcal/mol)

- O=C(Nc1ccccn1)[C@H]1CCCNC1: 0.0
- CN(/C=C/c1ccc(N)cc1)CC(N)=O: 11.3
- C=CCNC(=O)[C@H](N)c1ccc(N)cc1: 12.0
- CN(C)CC(=O)/N=C/c1ccc(N)cc1: 25.2

## C3H9O3PS (±0.4 kcal/mol)

- CSCCP(=O)(O)O: 0.0
- COP(=O)(CS)OC: 25.4
- COP(OC)OCS: 56.9
- CP(C)CS(=O)(=O)O: 73.1
- CS(=O)(=O)[P@H]CCO: 92.8